**Electron affinities of radicals, calculated (isolated molecules, 298.15 K, ±1.8 kJ/mol)**

radical	anion	electron affinity (kJ/mol)
[O]C(O)CCCO	[O-]C(O)CCCO	288